Isomers of C16H11FN6O, computed (gas phase, 298.15 K, machine-learned potential, ±0.3 kcal/mol)

isomer: enthalpy above the lowest of these (kcal/mol)
O/N=C/c1cnc(C#CCNc2cccc(F)c2)c2ncnnc12: 0.0
O/N=C\c1cnc(C#CCNc2cccc(F)c2)c2ncnnc12: 3.3